Molecules in contact (calculated, isolated molecules, best geometry found, against the relaxed molecules far apart, from a machine-learned potential, ±0.4 kJ/mol):

pair	energy gained on contact (kJ/mol)
NCC1CC1 with chlorobenzene, Clc1ccccc1	14.4